Conformers of C=C[C@H](C#CC)C[C@@H](C=C)[S@@](C)=O, computed (isolated molecules, atoms numbered as in the SMILES, hydrogens last, machine-learned potential, ±0.004 eV)

conformer: shape, ΔE (eV)
1: C1-C2-C3-C4 -124°; C2-C3-C7-C8 -179°; C3-C7-C8-C9 65°; C7-C8-C9-C10 -116°; C7-C8-S11-C12 178°, 0.000
2: C1-C2-C3-C4 -122°; C2-C3-C7-C8 -57°; C3-C7-C8-C9 176°; C7-C8-C9-C10 -119°; C7-C8-S11-C12 179°, 0.040
3: C1-C2-C3-C4 -124°; C2-C3-C7-C8 -177°; C3-C7-C8-C9 73°; C7-C8-C9-C10 -141°; C7-C8-S11-C12 -67°, 0.044
4: C1-C2-C3-C4 -124°; C2-C3-C7-C8 -180°; C3-C7-C8-C9 63°; C7-C8-C9-C10 47°; C7-C8-S11-C12 -177°, 0.066
5: C1-C2-C3-C4 3°; C2-C3-C7-C8 -172°; C3-C7-C8-C9 72°; C7-C8-C9-C10 -122°; C7-C8-S11-C12 78°, 0.087